Reaction energies, calculated (gas phase, 298.15 K, ±0.7 kcal/mol)

reaction: type; reaction enthalpy (kcal/mol); Gibbs energy of reaction (kcal/mol)
- C#CCNS(=O)(=O)CC(=O)OC + [H][H] (hydrogen) → C=CCNS(=O)(=O)CC(=O)OC: hydrogenation of the C#C bond to C=C; -42.1; -33.3